Distorted molecules: calculated positions (Å), displacements from the relaxed shape (Å), forces (meV/Å, ±9) and work on the way back, half of force times distance (meV); atoms in the order of the SMILES, hydrogens last

# C=C(C)CC(=O)C[C@H](C)O

atom x y z dx dy dz Fx Fy Fz work
C1 0.162 0.600 2.904 0.000 0.000 0.000 -4092 493 -4265 0
C2 -0.955 0.721 1.763 -0.186 0.020 -0.190 9678 -1462 9985 1863
C3 -1.308 2.019 1.484 0.000 0.000 0.000 -2321 2970 -2254 0
C4 -1.335 -0.523 1.275 0.000 0.000 0.000 -2267 -2215 -2315 0
C5 -0.989 -0.529 -0.202 0.000 0.000 0.000 -218 -551 -573 0
O6 -1.828 -0.281 -1.046 0.000 0.000 0.000 47 132 -18 0
C7 0.449 -0.814 -0.564 0.000 0.000 0.000 9 61 68 0
C8 0.716 -0.774 -2.060 0.000 0.000 0.000 7 -16 -31 0
C9 2.172 -1.040 -2.368 0.000 0.000 0.000 -8 47 48 0
O10 0.401 0.503 -2.589 0.000 0.000 0.000 -1 8 3 0
H11 0.537 -0.361 3.227 0.000 0.000 0.000 -169 -109 -146 0
H12 0.563 1.482 3.386 0.000 0.000 0.000 -153 109 -135 0
H13 -1.124 2.160 0.417 0.000 0.000 0.000 -272 598 -268 0
H14 -2.389 2.061 1.623 0.000 0.000 0.000 -338 605 -241 0
H15 -0.851 2.844 2.025 0.000 0.000 0.000 215 -517 201 0
H16 -0.933 -1.422 1.745 0.000 0.000 0.000 215 494 302 0
H17 -2.422 -0.529 1.351 0.000 0.000 0.000 -329 -590 -333 0
H18 1.075 -0.079 -0.050 0.000 0.000 0.000 15 -15 2 0
H19 0.715 -1.790 -0.145 0.000 0.000 0.000 -3 -5 4 0
H20 0.095 -1.534 -2.546 0.000 0.000 0.000 -4 4 0 0
H21 2.798 -0.290 -1.884 0.000 0.000 0.000 -17 -20 -15 0
H22 2.469 -2.026 -2.014 0.000 0.000 0.000 11 -17 7 0
H23 2.341 -0.986 -3.440 0.000 0.000 0.000 -1 -7 -24 0
H24 -0.550 0.606 -2.481 0.000 0.000 0.000 -8 2 -2 0

Sum of the work: 1863 meV. Energy above the relaxed shape: 2151 meV

# CC(=O)/C=C\C=C/c1ccc(C#N)cc1

atom x y z dx dy dz Fx Fy Fz work
C1 4.870 -1.708 -0.657 0.045 0.013 -0.013 -1802 -917 -485 43
C2 3.331 -1.847 -0.523 0.004 -0.021 -0.006 438 1347 100 14
O3 2.752 -2.899 -0.553 -0.010 0.005 -0.014 -83 -1088 -78 2
C4 2.583 -0.554 -0.351 -0.027 -0.017 0.019 1453 -191 -137 19
C5 1.268 -0.358 -0.423 -0.005 0.002 0.003 -829 -439 -390 -1
C6 0.276 -1.388 -0.724 -0.003 -0.009 -0.022 -481 1241 886 15
C7 -1.056 -1.239 -0.557 -0.003 -0.036 0.018 490 1556 -135 30
C8 -1.776 -0.042 -0.065 -0.032 -0.008 -0.044 2817 -42 2224 94
C9 -1.241 0.684 1.057 0.022 0.021 -0.037 -2015 -182 -1287 0
C10 -1.917 1.744 1.604 0.021 -0.024 0.016 -640 900 -7 18
C11 -3.127 2.155 0.986 -0.007 -0.035 0.008 81 810 684 12
C12 -3.823 3.332 1.504 -0.004 -0.002 0.020 2420 -4300 -1865 19
N13 -4.352 4.245 1.889 0.029 -0.017 -0.002 -2064 3559 1532 62
C14 -3.627 1.473 -0.117 0.004 -0.013 -0.001 -180 869 724 6
C15 -2.944 0.384 -0.581 0.005 0.001 0.018 -1443 -1241 -2592 28
H16 5.219 -1.205 0.211 -0.021 0.012 -0.020 531 446 679 10
H17 5.072 -1.119 -1.542 -0.009 -0.003 -0.028 210 149 -123 -1
H18 5.279 -2.711 -0.748 0.022 0.000 -0.007 142 153 24 -1
H19 3.220 0.309 -0.228 -0.012 -0.029 -0.003 36 167 95 3
H20 0.921 0.659 -0.343 0.014 0.007 -0.042 -136 134 115 3
H21 0.639 -2.312 -1.065 -0.002 0.013 0.009 389 -1001 -426 9
H22 -1.680 -1.990 -0.928 0.017 0.010 0.001 -846 -1225 -407 14
H23 -0.399 0.352 1.542 -0.028 0.036 -0.053 1914 -820 832 64
H24 -1.536 2.295 2.485 0.029 -0.003 0.033 -295 -484 -689 15
H25 -4.531 1.803 -0.592 0.023 -0.006 -0.016 -214 66 -60 2
H26 -3.327 -0.172 -1.468 0.019 -0.010 -0.023 108 533 786 11

Sum of the work: 487 meV. Energy above the relaxed shape: 478 meV

# O=CCC(=O)C[C@H]1CO1

atom x y z dx dy dz Fx Fy Fz work
O1 2.080 1.236 1.390 0.000 0.000 0.000 -3 -8 1 0
C2 2.339 0.190 0.846 0.000 0.000 0.000 11 13 -5 0
C3 1.354 -0.929 0.631 0.000 0.000 0.000 -12 20 9 0
C4 -0.007 -0.652 1.236 0.000 0.000 0.000 13 -44 -87 0
O5 -0.412 -1.290 2.180 0.000 0.000 0.000 -8 18 18 0
C6 -0.848 0.417 0.572 0.000 0.000 0.000 -196 253 -170 0
C7 -1.400 -0.089 -0.734 0.000 0.000 0.000 -381 418 -1672 0
C8 -1.629 0.761 -1.983 -0.089 -0.027 -0.090 7102 2278 7374 679
O9 -0.469 -0.160 -1.822 0.000 0.000 0.000 -1222 255 -292 0
H10 3.354 -0.008 0.464 0.000 0.000 0.000 -4 0 1 0
H11 1.764 -1.841 1.064 0.000 0.000 0.000 2 -13 3 0
H12 1.263 -1.074 -0.450 0.000 0.000 0.000 -5 -3 -10 0
H13 -0.236 1.300 0.387 0.000 0.000 0.000 2 18 11 0
H14 -1.664 0.671 1.246 0.000 0.000 0.000 5 -1 28 0
H15 -2.054 -0.952 -0.669 0.000 0.000 0.000 118 -155 100 0
H16 -1.235 1.822 -1.803 0.000 0.000 0.000 -1041 -1511 -756 0
H17 -2.288 0.570 -2.643 0.000 0.000 0.000 -4381 -1535 -4553 0

Sum of the work: 679 meV. Energy above the relaxed shape: 629 meV

# OCC/N=C/C=C\[C@H]1CO1

atom x y z dx dy dz Fx Fy Fz work
O1 3.811 -0.402 -1.963 0.062 -0.065 0.064 -2309 467 -1090 122
C2 3.565 -0.094 -0.570 0.023 0.002 0.081 -1381 -498 -2098 101
C3 2.447 -0.976 -0.154 0.043 -0.031 -0.041 -4123 733 2261 146
N4 1.102 -0.696 -0.815 -0.104 -0.056 0.057 11949 -2585 -7153 753
C5 0.135 -0.434 -0.253 -0.005 -0.042 -0.034 -7466 1547 6285 121
C6 -1.092 -0.245 -0.922 0.007 -0.165 -0.005 -5005 2324 1100 212
C7 -2.360 0.109 -0.321 -0.091 -0.112 0.012 5727 -912 1362 201
C8 -2.625 0.250 1.265 -0.097 -0.063 0.153 3229 -148 -6464 646
C9 -3.616 1.237 1.576 -0.051 0.015 -0.037 2867 -2212 4986 182
O10 -3.869 -0.201 1.453 -0.056 -0.023 -0.075 -2574 -106 2649 26
H11 2.874 -0.406 -2.442 -0.002 -0.084 -0.009 2902 60 1750 13
H12 3.276 0.972 -0.454 -0.045 0.010 0.014 522 -557 206 13
H13 4.401 -0.431 0.006 -0.069 -0.088 0.145 826 441 121 39
H14 2.198 -0.808 0.936 -0.076 -0.030 -0.028 676 -258 -516 15
H15 2.566 -2.034 -0.299 -0.083 -0.038 -0.018 700 -300 -230 21
H16 0.190 -0.384 0.805 0.057 0.035 -0.070 -524 205 1741 72
H17 -0.915 -0.086 -1.969 0.119 0.021 0.028 -577 -418 -560 47
H18 -3.136 0.375 -0.961 -0.004 -0.041 -0.003 -1421 303 -783 2
H19 -1.728 -0.037 1.823 -0.001 -0.091 0.031 -782 152 562 -2
H20 -3.438 1.734 2.553 0.044 0.118 -0.064 -649 -1120 19 81
H21 -4.155 1.838 1.043 -0.038 0.011 0.138 -2586 2884 -4147 221

Sum of the work: 3033 meV. Energy above the relaxed shape: 3010 meV

# CC(C)/C(Cc1ccc(N)cc1)=N\O

atom x y z dx dy dz Fx Fy Fz work
C1 1.057 0.629 -1.949 -0.005 -0.013 0.012 263 -456 -1036 4
C2 -0.200 -0.170 -2.337 -0.016 -0.001 -0.008 605 -556 848 8
C3 0.092 -1.668 -2.243 -0.002 -0.004 -0.020 282 0 -417 -4
C4 -1.373 0.236 -1.500 -0.009 -0.031 -0.006 -529 1193 574 18
C5 -1.722 -0.435 -0.173 0.027 0.013 0.054 -2098 -940 -2246 95
C6 -0.724 -0.262 0.868 0.009 -0.009 -0.007 832 -177 994 -1
C7 -0.107 -1.350 1.477 -0.005 -0.021 -0.012 612 927 334 13
C8 0.858 -1.155 2.481 0.026 -0.014 -0.021 -640 450 -60 11
C9 1.161 0.123 2.933 0.005 -0.023 0.002 -691 1549 -967 21
N10 2.158 0.377 3.874 0.018 0.027 -0.029 232 -2179 884 40
C11 0.495 1.244 2.315 -0.029 0.011 -0.005 1502 -881 903 29
C12 -0.389 1.024 1.294 0.016 -0.008 -0.017 -719 1005 -18 10
N13 -2.114 1.265 -1.750 -0.023 -0.021 0.016 602 83 -725 14
O14 -1.675 1.966 -2.958 -0.019 0.021 -0.021 1193 -2165 950 44
H15 1.374 0.408 -0.953 -0.001 -0.018 -0.013 151 -198 692 3
H16 1.888 0.376 -2.633 0.006 -0.011 -0.001 -382 -25 268 1
H17 0.904 1.684 -2.037 0.037 -0.026 0.009 -263 629 -2 13
H18 -0.457 0.065 -3.336 -0.017 -0.002 0.027 -198 315 -1050 13
H19 0.914 -1.945 -2.927 0.016 -0.010 -0.020 -298 215 314 7
H20 -0.763 -2.282 -2.516 0.019 -0.024 -0.031 -129 29 18 2
H21 0.394 -1.923 -1.235 -0.015 0.015 -0.017 112 -163 194 4
H22 -1.873 -1.504 -0.438 -0.007 0.010 -0.013 217 386 470 2
H23 -2.744 -0.082 0.108 -0.026 -0.023 0.026 845 -6 -52 12
H24 -0.332 -2.346 1.161 0.008 -0.008 -0.013 -184 -439 -135 -2
H25 1.306 -1.993 2.964 -0.008 0.002 0.004 333 -526 142 2
H26 2.277 -0.459 4.498 0.017 -0.033 -0.035 37 1482 -763 11
H27 2.053 1.219 4.404 0.010 0.004 -0.004 -158 184 124 1
H28 0.802 2.252 2.625 0.034 0.014 -0.013 -367 -442 -151 8
H29 -0.896 1.910 0.874 -0.017 0.025 0.031 281 -687 -36 12
H30 -2.316 2.630 -3.022 -0.002 -0.008 0.001 -1445 1390 -51 4

Sum of the work: 391 meV. Energy above the relaxed shape: 391 meV